**Interaction energies (calculated, gas phase, molecules kept rigid in the shapes that they have in contact, zero with the same shapes far apart, from a machine-learned potential, ±0.1 kcal/mol)**

O=C[C@@H]1N[C@@H]1F and C=C, C···C

| distance (Å) | interaction energy (kcal/mol) |
| --- | --- |
| 3.01 | -1.0 |
| 3.21 | -2.4 |
| 3.41 | -2.7 |
| 3.61 | -2.6 |
| 3.81 | -2.2 |
| 4.11 | -1.7 |
| 4.41 | -1.3 |
| 4.91 | -0.7 |
| 5.41 | -0.4 |
| 6.41 | -0.2 |
| 7.41 | -0.1 |
| 9.41 | 0.0 |

Oc1ccccn1 and CP, H···P

| distance (Å) | interaction energy (kcal/mol) |
| --- | --- |
| 2.01 | -2.1 |
| 2.21 | -4.7 |
| 2.41 | -5.3 |
| 2.61 | -5.0 |
| 2.81 | -4.3 |
| 3.11 | -3.2 |
| 3.41 | -2.3 |
| 3.91 | -1.2 |
| 4.41 | -0.7 |
| 5.41 | -0.2 |
| 6.41 | 0.0 |
| 8.41 | 0.0 |

NC(N)=S and F, S···H

| distance (Å) | interaction energy (kcal/mol) |
| --- | --- |
| 1.68 | -5.4 |
| 1.88 | -11.8 |
| 2.08 | -13.3 |
| 2.28 | -12.5 |
| 2.48 | -10.8 |
| 2.78 | -8.1 |
| 3.08 | -5.7 |
| 3.58 | -3.2 |
| 4.08 | -1.8 |
| 5.08 | -0.7 |
| 6.08 | -0.3 |
| 8.08 | -0.1 |

O=C(Cl)CCF and NC=O, Cl···H

| distance (Å) | interaction energy (kcal/mol) |
| --- | --- |
| 2.24 | -4.5 |
| 2.44 | -7.5 |
| 2.64 | -8.1 |
| 2.84 | -7.8 |
| 3.04 | -6.9 |
| 3.34 | -5.6 |
| 3.64 | -4.4 |
| 4.14 | -2.9 |
| 4.64 | -1.9 |
| 5.64 | -0.9 |
| 6.64 | -0.5 |
| 8.64 | -0.2 |

CC(C)=C=O and CCO, C···H

| distance (Å) | interaction energy (kcal/mol) |
| --- | --- |
| 1.87 | -1.5 |
| 2.07 | -4.0 |
| 2.27 | -4.5 |
| 2.47 | -4.2 |
| 2.67 | -3.6 |
| 2.97 | -2.7 |
| 3.27 | -1.9 |
| 3.77 | -1.1 |
| 4.27 | -0.7 |
| 5.27 | -0.3 |
| 6.27 | -0.2 |
| 8.27 | -0.1 |

c1ccsc1 and Oc1ccccn1, S···C

| distance (Å) | interaction energy (kcal/mol) |
| --- | --- |
| 3.36 | -1.6 |
| 3.56 | -2.9 |
| 3.76 | -3.2 |
| 3.96 | -3.0 |
| 4.16 | -2.6 |
| 4.46 | -2.0 |
| 4.76 | -1.5 |
| 5.26 | -0.9 |
| 5.76 | -0.6 |
| 6.76 | -0.3 |
| 7.76 | -0.1 |
| 9.76 | 0.0 |